Oxime formation with NO by substituent (calculated, isolated molecules, 298.15 K, ±0.6 kcal/mol)

substituent: molecule; product; reaction enthalpy (kcal/mol)
carbamoyl: COC(O)C(=O)CC(N)=O; COC(O)C(CC(N)=O)=NO + O; -13.8
2-thienyl: COC(O)C(=O)Cc1cccs1; COC(O)C(Cc1cccs1)=NO + O; -10.7
H: COC(O)C(C)=O; COC(O)C(C)=NO + O; -10.6
isopropyl: COC(O)C(=O)CC(C)C; COC(O)C(CC(C)C)=NO + O; -10.2
hydroxy: COC(O)C(=O)CO; COC(O)C(CO)=NO + O; -8.7
tert-butyl: COC(O)C(=O)CC(C)(C)C; COC(O)C(CC(C)(C)C)=NO + O; -8.3
dihydroxyboryl: COC(O)C(=O)CB(O)O; COC(O)C(CB(O)O)=NO + O; -8.2